# Computed bond lengths and angles of COCc1cc(-c2ccc(C#N)cc2)n[nH]1 (gas phase, atoms numbered as in the SMILES, hydrogens last)

{"bond": "C1-O2", "length_angstrom": 1.416}
{"bond": "O2-C3", "length_angstrom": 1.411}
{"bond": "C3-C4", "length_angstrom": 1.495}
{"bond": "C4:C5", "length_angstrom": 1.376}
{"bond": "C5:C6", "length_angstrom": 1.416}
{"bond": "C6-C7", "length_angstrom": 1.466}
{"bond": "C7:C8", "length_angstrom": 1.396}
{"bond": "C8:C9", "length_angstrom": 1.386}
{"bond": "C9:C10", "length_angstrom": 1.395}
{"bond": "C10-C11", "length_angstrom": 1.434}
{"bond": "C11#N12", "length_angstrom": 1.158}
{"bond": "C10:C13", "length_angstrom": 1.398}
{"bond": "C13:C14", "length_angstrom": 1.384}
{"bond": "C6:N15", "length_angstrom": 1.334}
{"bond": "N15:N16", "length_angstrom": 1.340}
{"bond": "N16:C4", "length_angstrom": 1.351}
{"bond": "C14:C7", "length_angstrom": 1.399}
{"bond": "C1-H17", "length_angstrom": 1.085}
{"bond": "C1-H18", "length_angstrom": 1.093}
{"bond": "C1-H19", "length_angstrom": 1.093}
{"bond": "C3-H20", "length_angstrom": 1.089}
{"bond": "C3-H21", "length_angstrom": 1.094}
{"bond": "C5-H22", "length_angstrom": 1.075}
{"bond": "C8-H23", "length_angstrom": 1.081}
{"bond": "C9-H24", "length_angstrom": 1.080}
{"bond": "C13-H25", "length_angstrom": 1.080}
{"bond": "C14-H26", "length_angstrom": 1.080}
{"bond": "N16-H27", "length_angstrom": 1.004}

{"angle": "C1-O2-C3", "value_degrees": 112.1}
{"angle": "O2-C3-C4", "value_degrees": 111.8}
{"angle": "C3-C4-C5", "value_degrees": 133.2}
{"angle": "C3-C4-N16", "value_degrees": 120.8}
{"angle": "C5-C4-N16", "value_degrees": 106.0}
{"angle": "C4-C5-C6", "value_degrees": 105.0}
{"angle": "C5-C6-C7", "value_degrees": 128.7}
{"angle": "C5-C6-N15", "value_degrees": 111.0}
{"angle": "C7-C6-N15", "value_degrees": 120.3}
{"angle": "C6-C7-C8", "value_degrees": 120.7}
{"angle": "C6-C7-C14", "value_degrees": 120.3}
{"angle": "C8-C7-C14", "value_degrees": 119.0}
{"angle": "C7-C8-C9", "value_degrees": 120.8}
{"angle": "C8-C9-C10", "value_degrees": 119.7}